Electron affinities of radicals (computed, gas phase, 298.15 K, ±0.6 kcal/mol)

radical	anion	electron affinity (kcal/mol)
[CH2]C(=O)C#CCOC(=O)c1cnn[nH]1	[CH2-]C(=O)C#CCOC(=O)c1cnn[nH]1	58.5
CC(=O)C#CCOC(=O)C1=CN=N[N]1	CC(=O)C#CCOC(=O)c1cnn[n-]1	99.6
[C]#CC1CCCC(C#C)O1	[C-]#CC1CCCC(C#C)O1	77.1